## Computed bonds broken and formed (gas phase, 298.15 K, bond dissociation enthalpies in kJ/mol, ±2 kJ/mol)

CCCSCC(=O)O + chlorine (ClCl) → CCC(Cl)SCC(=O)O + hydrogen chloride (Cl): ΔH -124.5 kJ/mol
  broken: C-H in CCCSCC(=O)O 395.0, Cl-Cl in chlorine (ClCl) 242.0
  formed: C-Cl in CCC(Cl)SCC(=O)O 330.4, H-Cl in hydrogen chloride (Cl) 431.1

CC(F)c1ccc(F)cc1 + hydrogen peroxide (OO) → Oc1ccc(F)cc1 + CC(O)F: ΔH -258.4 kJ/mol
  broken: C-C in CC(F)c1ccc(F)cc1 432.8, O-O in hydrogen peroxide (OO) 209.5
  formed: C-O in Oc1ccc(F)cc1 464.7, C-O in CC(O)F 436.0